Computed bond dissociation enthalpies of Cc1ccc(O)o1 (isolated molecules, 298.15 K, some bonds left out, ±0.4 kcal/mol):

bond  radicals formed                       bond dissociation enthalpy (kcal/mol)
C-H   Cc1c[c]c(O)o1 + hydrogen atom, [H]    121.5
C-H   Cc1[c]cc(O)o1 + hydrogen atom, [H]    119.5
C-O   Cc1cc[c]o1 + hydroxyl radical, [OH]   117.5
C-H   [CH2]c1ccc(O)o1 + hydrogen atom, [H]  85.1
O-H   Cc1ccc([O])o1 + hydrogen atom, [H]    65.0